Proton affinities of NC(C(=O)OCC(=O)O)[N+](=O)[O-] (computed, gas phase, 298.15 K, ±0.02 eV):

ion formed,atom,proton affinity (eV)
[NH3+]C(C(=O)OCC(=O)O)[N+](=O)[O-],N,8.914
NC(C(=O)OCC(O)=[OH+])[N+](=O)[O-],O,8.608
NC(C(=[OH+])OCC(=O)O)[N+](=O)[O-],O,8.365
NC(C(=O)[OH+]CC(=O)O)[N+](=O)[O-],O,7.550